# Computed bond dissociation enthalpies (isolated molecules, 298.15 K, ±2 kJ/mol)

## CN(C)C1CNC(=O)C1

{"bond": "C-N", "radicals_formed": "C[N]C + O=C1C[CH]CN1", "bond_dissociation_enthalpy_kj_per_mol": 328}
{"bond": "C-N", "radicals_formed": "methyl radical ([CH3]) + C[N]C1CNC(=O)C1", "bond_dissociation_enthalpy_kj_per_mol": 329}
{"bond": "C-H", "radicals_formed": "CN(C)[C]1CNC(=O)C1 + hydrogen atom ([H])", "bond_dissociation_enthalpy_kj_per_mol": 382}
{"bond": "C-H", "radicals_formed": "[CH2]N(C)C1CNC(=O)C1 + hydrogen atom ([H])", "bond_dissociation_enthalpy_kj_per_mol": 389}
{"bond": "C-H", "radicals_formed": "CN(C)C1[CH]NC(=O)C1 + hydrogen atom ([H])", "bond_dissociation_enthalpy_kj_per_mol": 392}
{"bond": "C-H", "radicals_formed": "CN(C)C1[CH]C(=O)NC1 + hydrogen atom ([H])", "bond_dissociation_enthalpy_kj_per_mol": 407}
{"bond": "N-H", "radicals_formed": "CN(C)C1C[N]C(=O)C1 + hydrogen atom ([H])", "bond_dissociation_enthalpy_kj_per_mol": 452}

## CN(C)N1CC(Br)CC1=O

{"bond": "C-N", "radicals_formed": "methyl radical ([CH3]) + C[N]N1CC(Br)CC1=O", "bond_dissociation_enthalpy_kj_per_mol": 283}
{"bond": "C-Br", "radicals_formed": "CN(C)N1C[CH]CC1=O + bromine atom ([Br])", "bond_dissociation_enthalpy_kj_per_mol": 285}
{"bond": "N-N", "radicals_formed": "C[N]C + O=C1CC(Br)C[N]1", "bond_dissociation_enthalpy_kj_per_mol": 294}
{"bond": "C-H", "radicals_formed": "CN(C)N1[CH]C(Br)CC1=O + hydrogen atom ([H])", "bond_dissociation_enthalpy_kj_per_mol": 369}
{"bond": "C-H", "radicals_formed": "CN(C)N1CC(Br)[CH]C1=O + hydrogen atom ([H])", "bond_dissociation_enthalpy_kj_per_mol": 393}
{"bond": "C-H", "radicals_formed": "[CH2]N(C)N1CC(Br)CC1=O + hydrogen atom ([H])", "bond_dissociation_enthalpy_kj_per_mol": 401}
{"bond": "C-H", "radicals_formed": "CN(C)N1C[C](Br)CC1=O + hydrogen atom ([H])", "bond_dissociation_enthalpy_kj_per_mol": 406}

## CN(C)N1CC(C(=O)O)CC1=O

{"bond": "C-N", "radicals_formed": "methyl radical ([CH3]) + C[N]N1CC(C(=O)O)CC1=O", "bond_dissociation_enthalpy_kj_per_mol": 283}
{"bond": "N-N", "radicals_formed": "C[N]C + O=C1CC(C(=O)O)C[N]1", "bond_dissociation_enthalpy_kj_per_mol": 292}
{"bond": "C-C", "radicals_formed": "CN(C)N1C[CH]CC1=O + O=[C]O", "bond_dissociation_enthalpy_kj_per_mol": 375}
{"bond": "C-H", "radicals_formed": "CN(C)N1C[C](C(=O)O)CC1=O + hydrogen atom ([H])", "bond_dissociation_enthalpy_kj_per_mol": 377}
{"bond": "C-H", "radicals_formed": "CN(C)N1[CH]C(C(=O)O)CC1=O + hydrogen atom ([H])", "bond_dissociation_enthalpy_kj_per_mol": 388}
{"bond": "C-H", "radicals_formed": "CN(C)N1CC(C(=O)O)[CH]C1=O + hydrogen atom ([H])", "bond_dissociation_enthalpy_kj_per_mol": 401}
{"bond": "C-H", "radicals_formed": "[CH2]N(C)N1CC(C(=O)O)CC1=O + hydrogen atom ([H])", "bond_dissociation_enthalpy_kj_per_mol": 402}
{"bond": "C-O", "radicals_formed": "CN(C)N1CC([C]=O)CC1=O + hydroxyl radical ([OH])", "bond_dissociation_enthalpy_kj_per_mol": 459}
{"bond": "O-H", "radicals_formed": "CN(C)N1CC(C([O])=O)CC1=O + hydrogen atom ([H])", "bond_dissociation_enthalpy_kj_per_mol": 459}

## CN(C)N1CC(C(F)(F)F)CC1=O

{"bond": "C-N", "radicals_formed": "methyl radical ([CH3]) + C[N]N1CC(C(F)(F)F)CC1=O", "bond_dissociation_enthalpy_kj_per_mol": 284}
{"bond": "N-N", "radicals_formed": "C[N]C + O=C1CC(C(F)(F)F)C[N]1", "bond_dissociation_enthalpy_kj_per_mol": 294}
{"bond": "C-H", "radicals_formed": "CN(C)N1[CH]C(C(F)(F)F)CC1=O + hydrogen atom ([H])", "bond_dissociation_enthalpy_kj_per_mol": 388}
{"bond": "C-H", "radicals_formed": "[CH2]N(C)N1CC(C(F)(F)F)CC1=O + hydrogen atom ([H])", "bond_dissociation_enthalpy_kj_per_mol": 401}
{"bond": "C-H", "radicals_formed": "CN(C)N1CC(C(F)(F)F)[CH]C1=O + hydrogen atom ([H])", "bond_dissociation_enthalpy_kj_per_mol": 404}
{"bond": "C-C", "radicals_formed": "CN(C)N1C[CH]CC1=O + F[C](F)F", "bond_dissociation_enthalpy_kj_per_mol": 410}
{"bond": "C-H", "radicals_formed": "CN(C)N1C[C](C(F)(F)F)CC1=O + hydrogen atom ([H])", "bond_dissociation_enthalpy_kj_per_mol": 415}
{"bond": "C-F", "radicals_formed": "CN(C)N1CC([C](F)F)CC1=O + fluorine atom ([F])", "bond_dissociation_enthalpy_kj_per_mol": 534}

## CN(C)N1CC(C(N)=O)CC1=O

{"bond": "C-N", "radicals_formed": "methyl radical ([CH3]) + C[N]N1CC(C(N)=O)CC1=O", "bond_dissociation_enthalpy_kj_per_mol": 286}
{"bond": "N-N", "radicals_formed": "C[N]C + NC(=O)C1C[N]C(=O)C1", "bond_dissociation_enthalpy_kj_per_mol": 289}
{"bond": "C-C", "radicals_formed": "CN(C)N1C[CH]CC1=O + N[C]=O", "bond_dissociation_enthalpy_kj_per_mol": 354}
{"bond": "C-H", "radicals_formed": "CN(C)N1C[C](C(N)=O)CC1=O + hydrogen atom ([H])", "bond_dissociation_enthalpy_kj_per_mol": 381}
{"bond": "C-H", "radicals_formed": "CN(C)N1[CH]C(C(N)=O)CC1=O + hydrogen atom ([H])", "bond_dissociation_enthalpy_kj_per_mol": 389}
{"bond": "C-H", "radicals_formed": "[CH2]N(C)N1CC(C(N)=O)CC1=O + hydrogen atom ([H])", "bond_dissociation_enthalpy_kj_per_mol": 400}
{"bond": "C-H", "radicals_formed": "CN(C)N1CC(C(N)=O)[CH]C1=O + hydrogen atom ([H])", "bond_dissociation_enthalpy_kj_per_mol": 401}
{"bond": "C-N", "radicals_formed": "CN(C)N1CC([C]=O)CC1=O + amino radical ([NH2])", "bond_dissociation_enthalpy_kj_per_mol": 417}
{"bond": "N-H", "radicals_formed": "CN(C)N1CC(C([NH])=O)CC1=O + hydrogen atom ([H])", "bond_dissociation_enthalpy_kj_per_mol": 471}

## CN(C)N1CC(C2CC2)CC1=O

{"bond": "C-N", "radicals_formed": "methyl radical ([CH3]) + C[N]N1CC(C2CC2)CC1=O", "bond_dissociation_enthalpy_kj_per_mol": 281}
{"bond": "N-N", "radicals_formed": "C[N]C + O=C1CC(C2CC2)C[N]1", "bond_dissociation_enthalpy_kj_per_mol": 291}
{"bond": "C-H", "radicals_formed": "CN(C)N1[CH]C(C2CC2)CC1=O + hydrogen atom ([H])", "bond_dissociation_enthalpy_kj_per_mol": 390}
{"bond": "C-H", "radicals_formed": "CN(C)N1C[C](C2CC2)CC1=O + hydrogen atom ([H])", "bond_dissociation_enthalpy_kj_per_mol": 396}
{"bond": "C-H", "radicals_formed": "[CH2]N(C)N1CC(C2CC2)CC1=O + hydrogen atom ([H])", "bond_dissociation_enthalpy_kj_per_mol": 399}
{"bond": "C-H", "radicals_formed": "CN(C)N1CC(C2CC2)[CH]C1=O + hydrogen atom ([H])", "bond_dissociation_enthalpy_kj_per_mol": 400}
{"bond": "C-C", "radicals_formed": "CN(C)N1C[CH]CC1=O + [CH]1CC1", "bond_dissociation_enthalpy_kj_per_mol": 406}
{"bond": "C-H", "radicals_formed": "CN(C)N1CC([C]2CC2)CC1=O + hydrogen atom ([H])", "bond_dissociation_enthalpy_kj_per_mol": 446}
{"bond": "C-H", "radicals_formed": "CN(C)N1CC(C2[CH]C2)CC1=O + hydrogen atom ([H])", "bond_dissociation_enthalpy_kj_per_mol": 456}

## CN(C)N1CC(C=O)CC1=O

{"bond": "C-N", "radicals_formed": "methyl radical ([CH3]) + C[N]N1CC(C=O)CC1=O", "bond_dissociation_enthalpy_kj_per_mol": 284}
{"bond": "N-N", "radicals_formed": "C[N]C + O=CC1C[N]C(=O)C1", "bond_dissociation_enthalpy_kj_per_mol": 294}
{"bond": "C-C", "radicals_formed": "CN(C)N1C[CH]CC1=O + formyl radical ([CH]=O)", "bond_dissociation_enthalpy_kj_per_mol": 338}
{"bond": "C-H", "radicals_formed": "CN(C)N1C[C](C=O)CC1=O + hydrogen atom ([H])", "bond_dissociation_enthalpy_kj_per_mol": 366}
{"bond": "C-H", "radicals_formed": "CN(C)N1CC([C]=O)CC1=O + hydrogen atom ([H])", "bond_dissociation_enthalpy_kj_per_mol": 377}
{"bond": "C-H", "radicals_formed": "CN(C)N1[CH]C(C=O)CC1=O + hydrogen atom ([H])", "bond_dissociation_enthalpy_kj_per_mol": 385}
{"bond": "C-H", "radicals_formed": "CN(C)N1CC(C=O)[CH]C1=O + hydrogen atom ([H])", "bond_dissociation_enthalpy_kj_per_mol": 400}
{"bond": "C-H", "radicals_formed": "[CH2]N(C)N1CC(C=O)CC1=O + hydrogen atom ([H])", "bond_dissociation_enthalpy_kj_per_mol": 401}

## CN(C)N1CC(CO)CC1=O

{"bond": "C-N", "radicals_formed": "methyl radical ([CH3]) + C[N]N1CC(CO)CC1=O", "bond_dissociation_enthalpy_kj_per_mol": 282}
{"bond": "N-N", "radicals_formed": "C[N]C + O=C1CC(CO)C[N]1", "bond_dissociation_enthalpy_kj_per_mol": 291}
{"bond": "C-C", "radicals_formed": "CN(C)N1C[CH]CC1=O + [CH2]O", "bond_dissociation_enthalpy_kj_per_mol": 356}
{"bond": "C-H", "radicals_formed": "CN(C)N1[CH]C(CO)CC1=O + hydrogen atom ([H])", "bond_dissociation_enthalpy_kj_per_mol": 390}
{"bond": "C-O", "radicals_formed": "[CH2]C1CC(=O)N(N(C)C)C1 + hydroxyl radical ([OH])", "bond_dissociation_enthalpy_kj_per_mol": 396}
{"bond": "C-H", "radicals_formed": "CN(C)N1CC([CH]O)CC1=O + hydrogen atom ([H])", "bond_dissociation_enthalpy_kj_per_mol": 399}
{"bond": "C-H", "radicals_formed": "[CH2]N(C)N1CC(CO)CC1=O + hydrogen atom ([H])", "bond_dissociation_enthalpy_kj_per_mol": 400}
{"bond": "C-H", "radicals_formed": "CN(C)N1CC(CO)[CH]C1=O + hydrogen atom ([H])", "bond_dissociation_enthalpy_kj_per_mol": 401}
{"bond": "C-H", "radicals_formed": "CN(C)N1C[C](CO)CC1=O + hydrogen atom ([H])", "bond_dissociation_enthalpy_kj_per_mol": 408}
{"bond": "O-H", "radicals_formed": "CN(C)N1CC(C[O])CC1=O + hydrogen atom ([H])", "bond_dissociation_enthalpy_kj_per_mol": 441}